# Electron affinities of radicals, calculated (gas phase, 298.15 K, from a machine-learned potential, ±1.7 kJ/mol)

radical: anion | electron affinity (kJ/mol)
[O]CCCF: [O-]CCCF | 200
[O]CCCCF: [O-]CCCCF | 202
[O]CCCl: [O-]CCCl | 222
OCCC[S]: OCCC[S-] | 235